Calculated reaction enthalpies from bond strengths (isolated molecules, 298.15 K, bond dissociation enthalpies in kJ/mol, from a machine-learned potential, ±3 kJ/mol)

COC(=O)C1CCN(C(C)=O)C(=O)C1 + OO -> CC(=O)O + COC(=O)C1CCN(O)C(=O)C1: ΔH -147 kJ/mol
  broken: C-N in COC(=O)C1CCN(C(C)=O)C(=O)C1 401, O-O in OO 210
  formed: C-O in CC(=O)O 457, N-O in COC(=O)C1CCN(O)C(=O)C1 301

COC(=O)C1CCN(C(F)(F)F)C(=O)C1 + N -> COC(=O)C1CCN(N)C(=O)C1 + FC(F)F: ΔH 100 kJ/mol
  broken: N-C in COC(=O)C1CCN(C(F)(F)F)C(=O)C1 414, N-H in N 449
  formed: N-N in COC(=O)C1CCN(N)C(=O)C1 317, C-H in FC(F)F 446